**Geometry (computed, gas phase, Å, at the energy minimum)**

**N#Cc1ccc([P@@H]CCO)cc1, C9H10NOP**

Rotational constants (GHz): 1.759, 0.421, 0.376

22
N#Cc1ccc([P@@H]CCO)cc1 C9H10NOP
H -0.8787 1.6197 -1.9411
H 0.7979 1.4345 0.9323
H -1.5648 2.0591 1.3435
C 1.3461 -3.8747 0.4693
H 1.0189 0.2048 -1.6055
O 1.1358 2.7111 -0.5793
C 0.5468 -0.5488 -0.9906
N 1.9173 -4.8461 0.7365
P -1.7117 1.1695 -0.8966
C 0.6383 -2.6707 0.1422
H -2.3393 -1.1580 0.6816
H -1.4770 3.3213 0.1357
H 0.9407 3.6177 -0.8227
C 1.2353 -1.7122 -0.6786
C -1.0844 2.3356 0.4020
H -1.1020 -3.2139 1.2755
C -0.7457 -0.3308 -0.5012
H 0.6526 3.1285 1.3919
H 2.2318 -1.8808 -1.0602
C -1.3320 -1.3041 0.3134
C -0.6472 -2.4643 0.6445
C 0.4213 2.4026 0.6075

**N#Cc1ccc([P@@H]Cc2ccccc2)cc1, C14H12NP**

Rotational constants (GHz): 0.763, 0.319, 0.250

28
N#Cc1ccc([P@@H]Cc2ccccc2)cc1 C14H12NP
C -0.8877 -1.1514 2.5628
C 1.5433 0.6736 -2.7582
C 0.7240 -0.9121 -1.1458
C 0.8816 0.9814 2.3951
H 0.9168 -1.6435 -0.3721
C 0.2333 0.9636 -3.1449
C 1.1037 -0.0276 3.3246
C 1.7892 -0.2640 -1.7543
H -1.8373 0.5504 -2.8181
C 2.6411 1.3379 -3.3997
H 1.5666 1.8148 2.3251
P -1.9430 -1.4919 -0.6396
H -3.1845 -0.5620 1.2114
C -1.1231 -0.1392 1.6302
C -2.2879 -0.2256 0.6886
H -1.5733 -1.9871 2.6247
H -0.3897 1.7079 0.8251
H 1.9594 0.0183 3.9828
C -0.8237 0.3175 -2.5204
N 3.5268 1.8742 -3.9188
H -2.9787 -1.1029 -1.5203
H 0.0532 1.6886 -3.9252
C -0.5942 -0.6272 -1.5154
H 2.8061 -0.4815 -1.4618
H 0.3806 -1.8843 4.1266
H -2.4945 0.7453 0.2401
C -0.2234 0.9228 1.5518
C 0.2153 -1.0959 3.4058

**NC(=O)C[P@@H]C(F)(F)F, C3H5F3NOP**

Rotational constants (GHz): 3.154, 0.679, 0.628

14
NC(=O)C[P@@H]C(F)(F)F C3H5F3NOP
P -0.0496 -1.2507 -0.8184
F -2.3450 0.0986 -1.4207
F -2.5571 -1.4593 0.0492
H 1.1314 1.6484 2.1929
H 0.2335 -0.5717 -2.0178
C 0.0699 0.1958 0.3274
H -0.4087 -0.0595 1.2732
N 1.8409 1.2790 1.5915
C 1.5380 0.5029 0.5234
O 2.3819 0.0787 -0.2443
H 2.7970 1.5488 1.7315
C -1.9011 -1.1221 -1.0749
F -2.2992 -1.9637 -2.0367
H -0.4319 1.0749 -0.0763

**NC(=O)C[P@@H]C=O, C3H6NO2P**

Rotational constants (GHz): 3.245, 1.713, 1.268

13
NC(=O)C[P@@H]C=O C3H6NO2P
O 1.5479 1.3376 0.7491
H -1.6884 0.3723 1.2730
H 1.0768 -1.2887 0.2776
P -0.4770 -0.1937 1.7228
O -1.6341 -0.9578 -1.4696
H -0.4357 -2.2034 0.4053
C 0.5274 1.3157 1.4033
H 1.1329 0.5193 -1.2476
N 0.3312 0.1415 -1.7216
H 0.1840 2.2236 1.9317
H -0.0260 0.6170 -2.5309
C -0.0108 -1.2132 0.2603
C -0.5282 -0.6702 -1.0534

**NC(=O)[P@@H]CC(=O)O, C3H6NO3P**

Rotational constants (GHz): 3.205, 1.142, 0.929

14
NC(=O)[P@@H]CC(=O)O C3H6NO3P
H -2.5327 -0.2574 -2.2155
C -1.1868 -0.1307 -0.6984
O -0.7956 -1.2896 -0.7658
H 0.9067 0.5061 2.3762
H -2.5286 1.2667 -1.3856
H 0.1344 -0.9153 1.6529
H 0.3081 1.7426 -0.3365
N -2.1469 0.3483 -1.5117
H 0.9476 -1.3673 -0.4664
C 0.6561 0.0184 1.4380
O 1.8762 -1.0966 -0.3300
O 2.9767 0.3097 0.9839
P -0.5626 1.1002 0.5702
C 1.9477 -0.2350 0.6887

**NC(=O)[P@@H]CC(F)F, C3H6F2NOP**

Rotational constants (GHz): 2.841, 0.978, 0.912

14
NC(=O)[P@@H]CC(F)F C3H6F2NOP
H -2.2471 -0.3522 1.0363
H -1.8612 0.7206 -0.3143
H 2.9607 1.4332 -0.6939
F -2.2901 -1.7053 -1.1318
C -1.1510 -1.2641 -0.5318
H 2.7247 0.9615 0.9577
H -0.4143 -1.0668 -1.3061
P -0.0657 0.6600 1.2598
H 0.6050 -0.5292 1.6165
C -1.4706 -0.0700 0.3251
N 2.3476 1.1428 0.0473
F -0.6983 -2.2924 0.2412
O 0.5405 1.2995 -1.2997
C 1.0196 1.0624 -0.2064